Calculated bond lengths and angles (isolated molecules, atoms numbered as in the SMILES, hydrogens last)

**O=C(/C=C/[C@@H](O)[SiH3])OC(F)(F)F**

| bond | length (Å) |
| --- | --- |
| O1=C2 | 1.194 |
| C2-C3 | 1.468 |
| C3=C4 | 1.337 |
| C4-C5 | 1.485 |
| C5-O6 | 1.421 |
| C5-Si7 | 1.903 |
| C2-O8 | 1.391 |
| O8-C9 | 1.367 |
| C9-F10 | 1.322 |
| C9-F11 | 1.323 |
| C9-F12 | 1.322 |

| angle | value (degrees) |
| --- | --- |
| O1-C2-C3 | 128.0 |
| O1-C2-O8 | 123.2 |
| C3-C2-O8 | 108.8 |
| C2-C3-C4 | 119.3 |
| C3-C4-C5 | 124.5 |
| C4-C5-O6 | 113.9 |
| C4-C5-Si7 | 110.4 |
| O6-C5-Si7 | 105.9 |
| C2-O8-C9 | 118.1 |
| O8-C9-F10 | 106.6 |
| O8-C9-F11 | 112.1 |
| O8-C9-F12 | 112.2 |
| F10-C9-F11 | 108.5 |
| F10-C9-F12 | 108.5 |

**O=C(/C=C/[C@@H](O)c1ccc(Cl)cc1)C1CCC1**

| bond | length (Å) |
| --- | --- |
| O1=C2 | 1.217 |
| C2-C3 | 1.483 |
| C3=C4 | 1.337 |
| C4-C5 | 1.501 |
| C5-O6 | 1.421 |
| C5-C7 | 1.509 |
| C7:C8 | 1.394 |
| C8:C9 | 1.388 |
| C9:C10 | 1.389 |
| C10-Cl11 | 1.732 |
| C10:C12 | 1.387 |
| C12:C13 | 1.391 |
| C2-C14 | 1.504 |
| C14-C15 | 1.557 |
| C15-C16 | 1.544 |
| C16-C17 | 1.545 |
| C13:C7 | 1.391 |
| C17-C14 | 1.539 |

| angle | value (degrees) |
| --- | --- |
| O1-C2-C3 | 119.4 |
| O1-C2-C14 | 121.8 |
| C3-C2-C14 | 118.7 |
| C2-C3-C4 | 124.4 |
| C3-C4-C5 | 123.6 |
| C4-C5-O6 | 110.4 |
| C4-C5-C7 | 109.9 |
| O6-C5-C7 | 108.3 |
| C5-C7-C8 | 119.1 |
| C5-C7-C13 | 121.5 |
| C8-C7-C13 | 119.3 |
| C7-C8-C9 | 120.8 |
| C8-C9-C10 | 119.0 |
| C9-C10-Cl11 | 119.4 |

**O=C(/C=C\[C@@H](O)c1ccc(Cl)cc1)C1CCC1**

| bond | length (Å) |
| --- | --- |
| O1=C2 | 1.222 |
| C2-C3 | 1.481 |
| C3=C4 | 1.341 |
| C4-C5 | 1.516 |
| C5-O6 | 1.413 |
| C5-C7 | 1.507 |
| C7:C8 | 1.394 |
| C8:C9 | 1.388 |
| C9:C10 | 1.389 |
| C10-Cl11 | 1.733 |
| C10:C12 | 1.387 |
| C12:C13 | 1.392 |
| C2-C14 | 1.499 |
| C14-C15 | 1.557 |
| C15-C16 | 1.544 |
| C16-C17 | 1.545 |
| C13:C7 | 1.391 |
| C17-C14 | 1.537 |

| angle | value (degrees) |
| --- | --- |
| O1-C2-C3 | 122.5 |
| O1-C2-C14 | 121.9 |
| C3-C2-C14 | 115.7 |
| C2-C3-C4 | 124.3 |
| C3-C4-C5 | 124.9 |
| C4-C5-O6 | 110.8 |
| C4-C5-C7 | 110.8 |
| O6-C5-C7 | 109.4 |
| C5-C7-C8 | 119.3 |
| C5-C7-C13 | 121.6 |
| C8-C7-C13 | 119.2 |
| C7-C8-C9 | 121.0 |
| C8-C9-C10 | 118.9 |
| C9-C10-Cl11 | 119.4 |

**O=C(/C=C/[C@@H](O)c1ccc([N+](=O)[O-])cc1)C1CC1**

| bond | length (Å) |
| --- | --- |
| O1=C2 | 1.218 |
| C2-C3 | 1.487 |
| C3=C4 | 1.333 |
| C4-C5 | 1.496 |
| C5-O6 | 1.416 |
| C5-C7 | 1.516 |
| C7:C8 | 1.396 |
| C8:C9 | 1.386 |
| C9:C10 | 1.388 |
| C10-N11 | 1.469 |
| N11=O12 | 1.222 |
| N11-O13 | 1.222 |
| C10:C14 | 1.384 |
| C14:C15 | 1.390 |
| C2-C16 | 1.483 |
| C16-C17 | 1.515 |
| C17-C18 | 1.484 |
| C15:C7 | 1.392 |
| C18-C16 | 1.515 |

| angle | value (degrees) |
| --- | --- |
| O1-C2-C3 | 121.9 |
| O1-C2-C16 | 121.5 |
| C3-C2-C16 | 116.6 |
| C2-C3-C4 | 120.3 |
| C3-C4-C5 | 124.6 |
| C4-C5-O6 | 108.7 |
| C4-C5-C7 | 109.8 |
| O6-C5-C7 | 111.8 |
| C5-C7-C8 | 119.5 |
| C5-C7-C15 | 120.8 |
| C8-C7-C15 | 119.7 |
| C7-C8-C9 | 120.5 |
| C8-C9-C10 | 118.5 |
| C9-C10-N11 | 118.8 |

**O=C(/C=C/[C@@H](O)c1ccc([N+](=O)[O-])cc1)CO**

| bond | length (Å) |
| --- | --- |
| O1=C2 | 1.216 |
| C2-C3 | 1.479 |
| C3=C4 | 1.334 |
| C4-C5 | 1.496 |
| C5-O6 | 1.415 |
| C5-C7 | 1.516 |
| C7:C8 | 1.396 |
| C8:C9 | 1.386 |
| C9:C10 | 1.388 |
| C10-N11 | 1.469 |
| N11=O12 | 1.222 |
| N11-O13 | 1.222 |
| C10:C14 | 1.384 |
| C14:C15 | 1.390 |
| C2-C16 | 1.510 |
| C16-O17 | 1.395 |
| C15:C7 | 1.392 |

| angle | value (degrees) |
| --- | --- |
| O1-C2-C3 | 123.6 |
| O1-C2-C16 | 119.6 |
| C3-C2-C16 | 116.8 |
| C2-C3-C4 | 120.5 |
| C3-C4-C5 | 124.4 |
| C4-C5-O6 | 108.5 |
| C4-C5-C7 | 109.8 |
| O6-C5-C7 | 112.0 |
| C5-C7-C8 | 119.6 |
| C5-C7-C15 | 120.6 |
| C8-C7-C15 | 119.8 |
| C7-C8-C9 | 120.4 |
| C8-C9-C10 | 118.4 |
| C9-C10-N11 | 118.8 |

**O=C(/C=C\[C@@H](O)c1ccc([N+](=O)[O-])cc1)CO**

| bond | length (Å) |
| --- | --- |
| O1=C2 | 1.222 |
| C2-C3 | 1.472 |
| C3=C4 | 1.341 |
| C4-C5 | 1.517 |
| C5-O6 | 1.411 |
| C5-C7 | 1.508 |
| C7:C8 | 1.396 |
| C8:C9 | 1.386 |
| C9:C10 | 1.387 |
| C10-N11 | 1.468 |
| N11=O12 | 1.222 |
| N11-O13 | 1.223 |
| C10:C14 | 1.384 |
| C14:C15 | 1.390 |
| C2-C16 | 1.508 |
| C16-O17 | 1.394 |
| C15:C7 | 1.391 |

| angle | value (degrees) |
| --- | --- |
| O1-C2-C3 | 123.9 |
| O1-C2-C16 | 119.2 |
| C3-C2-C16 | 116.9 |
| C2-C3-C4 | 124.3 |
| C3-C4-C5 | 125.1 |
| C4-C5-O6 | 111.0 |
| C4-C5-C7 | 110.6 |
| O6-C5-C7 | 109.4 |
| C5-C7-C8 | 118.9 |
| C5-C7-C15 | 121.5 |
| C8-C7-C15 | 119.7 |
| C7-C8-C9 | 120.8 |
| C8-C9-C10 | 118.2 |
| C9-C10-N11 | 118.7 |